## Bonds broken and formed (calculated, gas phase, 298.15 K, bond dissociation enthalpies in kcal/mol, machine-learned potential, ±0.5 kcal/mol)

CC(C)c1cnccc1Cl + F -> CC(C)c1cnccc1F + Cl
Broken: C-Cl in CC(C)c1cnccc1Cl 95.2, F-H in F 136.3
Formed: C-F in CC(C)c1cnccc1F 125.4, Cl-H in Cl 103.0
ΔH = 231.5 - 228.4 = 3.1 kcal/mol